# Conformers (calculated, gas phase, atoms numbered as in the SMILES, hydrogens last, ±0.004 eV)

## C[P@@](CC(=O)O)[C@@H]1CCCC[C@H](CS[C@H]2C[C@@H](OC(F)(F)F)C2)N1

conformer: shape | energy above the lowest (eV)
- 1: C1-P2-C3-C4 -71°; P2-C3-C4-O5 86°; C3-C4-O6-H30 177°; C1-P2-C7-C8 -169°; C11-C12-C13-S14 -178° | 0.000
- 2: C1-P2-C3-C4 -72°; P2-C3-C4-O5 83°; C3-C4-O6-H30 177°; C1-P2-C7-C8 77°; C11-C12-C13-S14 70° | 0.031
- 3: C1-P2-C3-C4 -74°; P2-C3-C4-O5 86°; C3-C4-O6-H30 177°; C1-P2-C7-C8 -173°; C11-C12-C13-S14 -179° | 0.034
- 4: C1-P2-C3-C4 -74°; P2-C3-C4-O5 -91°; C3-C4-O6-H30 -179°; C1-P2-C7-C8 -161°; C11-C12-C13-S14 58° | 0.102
- 5: C1-P2-C3-C4 161°; P2-C3-C4-O5 -117°; C3-C4-O6-H30 -178°; C1-P2-C7-C8 -56°; C11-C12-C13-S14 62° | 0.131

## CN(C)CNc1cccc(S)c1

- 1: C1-N2-C4-N5 -65°; N2-C4-N5-C6 -84°; C4-N5-C6-C7 -156°; C9-C10-S11-H25 3° | 0.000
- 2: C1-N2-C4-N5 -62°; N2-C4-N5-C6 -61°; C4-N5-C6-C7 171°; C9-C10-S11-H25 -179° | 0.023
- 3: C1-N2-C4-N5 -175°; N2-C4-N5-C6 61°; C4-N5-C6-C7 13°; C9-C10-S11-H25 -2° | 0.029
- 4: C1-N2-C4-N5 -166°; N2-C4-N5-C6 177°; C4-N5-C6-C7 -163°; C9-C10-S11-H25 6° | 0.039
- 5: C1-N2-C4-N5 62°; N2-C4-N5-C6 80°; C4-N5-C6-C7 31°; C9-C10-S11-H25 -2° | 0.056

## CCO[C@@H]1NCCC[C@H]1NN

- 1: C1-C2-O3-C4 179°; C2-O3-C4-N5 -71°; C8-C9-N10-N11 -70°; C9-N10-N11-H27 154°; O3 on C4 equatorial; N10 on C9 equatorial | 0.000
- 2: C1-C2-O3-C4 175°; C2-O3-C4-N5 -72°; C8-C9-N10-N11 -155°; C9-N10-N11-H27 -76°; O3 on C4 equatorial; N10 on C9 equatorial | 0.022
- 3: C1-C2-O3-C4 -87°; C2-O3-C4-N5 -75°; C8-C9-N10-N11 -71°; C9-N10-N11-H27 85°; O3 on C4 equatorial; N10 on C9 equatorial | 0.024
- 4: C1-C2-O3-C4 -88°; C2-O3-C4-N5 -75°; C8-C9-N10-N11 -155°; C9-N10-N11-H27 -76°; O3 on C4 equatorial; N10 on C9 equatorial | 0.054
- 5: C1-C2-O3-C4 177°; C2-O3-C4-N5 -71°; C8-C9-N10-N11 65°; C9-N10-N11-H27 -85°; O3 on C4 equatorial; N10 on C9 equatorial | 0.076

## C[C@@H]1CC[C@@H](N(N)C(=O)N[C@H]2CCCCCCN2)CN1

- 1: C4-C5-N6-N7 54°; C5-N6-N7-H30 45°; C5-N6-C8-O9 13°; N6-C8-N10-C11 171°; C8-N10-C11-C12 172°; C1 on C2 equatorial; N6 on C5 equatorial | 0.000
- 2: C4-C5-N6-N7 65°; C5-N6-N7-H30 126°; C5-N6-C8-O9 143°; N6-C8-N10-C11 -173°; C8-N10-C11-C12 151°; C1 on C2 equatorial; N6 on C5 equatorial | 0.066
- 3: C4-C5-N6-N7 62°; C5-N6-N7-H30 -115°; C5-N6-C8-O9 -11°; N6-C8-N10-C11 167°; C8-N10-C11-C12 171°; C1 on C2 equatorial; N6 on C5 equatorial | 0.100
- 4: C4-C5-N6-N7 -102°; C5-N6-N7-H30 120°; C5-N6-C8-O9 -159°; N6-C8-N10-C11 166°; C8-N10-C11-C12 89°; C1 on C2 equatorial; N6 on C5 equatorial | 0.168
- 5: C4-C5-N6-N7 -76°; C5-N6-N7-H30 -66°; C5-N6-C8-O9 5°; N6-C8-N10-C11 167°; C8-N10-C11-C12 76°; C1 on C2 axial; N6 on C5 axial; hydrogen bond N20-H···O9 1.99 Å | 0.251

## C[C@@H]1CC[C@H](N(N)C(=O)N[C@H]2CCCCCCN2)CN1

- 1: C4-C5-N6-N7 -48°; C5-N6-N7-H30 -134°; C5-N6-C8-O9 178°; N6-C8-N10-C11 172°; C8-N10-C11-C12 77°; C1 on C2 equatorial; N6 on C5 axial | 0.000
- 2: C4-C5-N6-N7 -35°; C5-N6-N7-H30 -91°; C5-N6-C8-O9 -18°; N6-C8-N10-C11 -172°; C8-N10-C11-C12 75°; C1 on C2 equatorial; N6 on C5 axial | 0.008
- 3: C4-C5-N6-N7 -54°; C5-N6-N7-H30 128°; C5-N6-C8-O9 164°; N6-C8-N10-C11 174°; C8-N10-C11-C12 172° | 0.019
- 4: C4-C5-N6-N7 142°; C5-N6-N7-H30 -68°; C5-N6-C8-O9 17°; N6-C8-N10-C11 -164°; C8-N10-C11-C12 77° | 0.036
- 5: C4-C5-N6-N7 -71°; C5-N6-N7-H30 120°; C5-N6-C8-O9 145°; N6-C8-N10-C11 -172°; C8-N10-C11-C12 74°; C1 on C2 equatorial; N6 on C5 axial; hydrogen bond N7-H···O9 2.06 Å | 0.096

## C=CO[C@@H](/C=C/C1CCC1)CC(=O)O

- 1: C1-C2-O3-C4 0°; C2-O3-C4-C5 75°; O3-C4-C5-C6 -142°; C5-C6-C7-C8 -130°; O3-C4-C11-C12 168° | 0.000
- 2: C1-C2-O3-C4 -1°; C2-O3-C4-C5 161°; O3-C4-C5-C6 -134°; C5-C6-C7-C8 127°; O3-C4-C11-C12 166° | 0.013
- 3: C1-C2-O3-C4 -7°; C2-O3-C4-C5 82°; O3-C4-C5-C6 8°; C5-C6-C7-C8 -129°; O3-C4-C11-C12 59° | 0.033
- 4: C1-C2-O3-C4 -8°; C2-O3-C4-C5 82°; O3-C4-C5-C6 7°; C5-C6-C7-C8 -133°; O3-C4-C11-C12 69° | 0.051
- 5: C1-C2-O3-C4 160°; C2-O3-C4-C5 163°; O3-C4-C5-C6 -129°; C5-C6-C7-C8 126°; O3-C4-C11-C12 180° | 0.101